Calculated positions (Å), displacements from the relaxed shape (Å), forces (eV/Å, ±0.009) and work on the way back, half of force times distance (eV), distorted molecules. Atoms in the order of the SMILES, hydrogens last

# COC/C(C)=C\N(C)C

atom x y z dx dy dz Fx Fy Fz work
C1 0.786 -1.062 2.862 0.181 0.130 -0.087 -5.753 -15.191 5.698 1.756
O2 0.301 -0.231 2.234 -0.184 -0.107 0.195 -4.060 13.769 -11.949 1.528
C3 -0.651 -0.434 1.146 0.004 -0.142 -0.060 2.294 5.240 2.207 0.434
C4 -0.650 0.851 0.280 0.107 -0.011 0.017 -2.848 -0.246 4.803 0.110
C5 -1.262 2.183 0.669 -0.038 0.018 -0.163 4.551 -7.796 13.399 1.249
C6 -0.603 0.720 -0.963 -0.171 -0.015 0.066 4.412 -1.710 -8.085 0.631
N7 0.113 -0.449 -1.554 0.013 -0.013 0.060 -4.087 -0.562 -2.428 0.096
C8 1.416 -0.714 -1.174 -0.066 -0.011 0.054 1.467 -1.238 -8.835 0.280
C9 -0.009 -0.528 -3.200 0.039 -0.088 -0.142 0.276 0.933 6.748 0.515
H10 -0.367 -1.360 3.563 -0.087 -0.092 -0.027 2.027 -0.299 1.131 0.090
H11 1.485 -0.911 3.462 0.008 0.087 -0.105 6.169 1.648 5.023 0.167
H12 0.634 -2.133 2.605 -0.104 0.011 0.179 1.473 0.193 -1.148 0.178
H13 -1.526 -0.328 1.649 0.027 0.007 -0.189 -3.131 -0.433 1.515 0.187
H14 -0.551 -1.346 0.735 0.030 -0.115 0.086 0.667 -2.766 -1.927 -0.086
H15 -0.534 2.550 1.598 -0.009 0.025 0.010 -1.292 -0.098 -2.599 0.008
H16 -2.144 2.282 1.260 0.050 0.234 -0.061 -1.224 -1.349 0.430 0.202
H17 -1.400 2.794 0.048 -0.085 -0.133 -0.012 -0.812 8.631 -9.560 0.482
H18 -0.611 1.619 -1.639 -0.036 0.037 0.061 -0.607 -1.020 0.435 -0.005
H19 1.846 -1.723 -1.575 0.075 -0.037 0.022 -1.225 1.350 0.521 0.065
H20 1.596 -0.725 -0.264 0.020 -0.039 -0.118 1.359 0.257 8.516 0.494
H21 2.046 0.010 -1.694 -0.128 -0.031 -0.048 0.851 0.346 0.306 0.067
H22 -1.001 -0.378 -3.216 0.094 -0.076 0.104 -3.249 0.882 -1.363 0.257
H23 0.661 0.197 -3.381 0.118 -0.156 0.159 1.756 2.930 -1.866 0.273
H24 0.306 -1.416 -3.527 0.024 -0.017 -0.074 0.984 -3.471 -0.972 -0.077

Sum of the work: 8.901 eV. Energy above the relaxed shape: 9.240 eV

# C/N=C(\Cc1ccc(OC)cc1)c1ccco1

atom x y z dx dy dz Fx Fy Fz work
C1 -1.854 1.439 1.956 -0.014 -0.007 -0.003 1.605 -1.075 -1.633 0.005
N2 -0.394 1.731 2.092 0.037 -0.041 0.013 -2.011 -0.081 0.777 0.030
C3 0.260 1.851 1.022 -0.011 0.017 0.009 0.988 -0.339 -1.115 0.013
C4 -0.236 1.604 -0.402 -0.003 0.010 -0.006 0.421 0.470 0.041 -0.002
C5 -0.397 0.134 -0.705 0.021 0.010 -0.007 -0.394 0.326 -0.227 0.002
C6 -1.607 -0.324 -1.197 0.011 0.034 0.000 0.285 -2.573 -0.459 0.042
C7 -1.831 -1.714 -1.528 -0.032 -0.003 -0.033 2.301 1.668 1.351 0.062
C8 -0.790 -2.613 -1.287 -0.037 -0.013 -0.006 0.908 1.454 0.035 0.026
O9 -0.827 -3.916 -1.556 -0.011 0.021 -0.027 -0.316 -1.437 0.115 0.015
C10 -2.063 -4.453 -2.051 -0.033 -0.022 0.004 1.242 0.153 0.594 0.021
C11 0.469 -2.137 -0.802 0.007 -0.006 -0.027 -0.323 0.860 0.143 0.006
C12 0.661 -0.765 -0.531 0.037 0.023 -0.041 -0.827 -1.525 -0.057 0.032
C13 1.681 2.128 1.209 -0.009 -0.016 0.025 1.405 0.360 -0.962 0.021
C14 2.454 2.404 2.304 0.009 -0.017 0.019 -0.043 -0.011 -1.631 0.016
C15 3.766 2.634 1.833 -0.009 0.000 0.015 1.151 -0.086 -0.424 0.008
C16 3.756 2.458 0.473 0.022 -0.009 0.001 -1.008 0.188 1.579 0.011
O17 2.510 2.179 0.068 0.036 0.009 0.004 -1.482 -0.401 0.442 0.028
H18 -2.313 1.565 2.886 -0.004 0.014 -0.047 -0.612 0.134 1.379 0.030
H19 -2.315 2.119 1.231 0.046 0.017 -0.024 -0.041 -0.259 0.057 0.004
H20 -1.971 0.361 1.614 0.003 -0.057 -0.001 -0.038 1.287 0.324 0.037
H21 -1.180 2.122 -0.535 0.009 0.017 -0.016 -0.232 -0.065 0.016 0.002
H22 0.450 2.066 -1.126 -0.015 0.033 -0.020 -0.043 -0.188 0.326 0.006
H23 -2.429 0.310 -1.377 0.013 -0.017 -0.018 -0.659 0.933 -0.022 0.012
H24 -2.751 -2.033 -1.895 0.000 0.011 -0.015 -1.357 -0.331 -0.542 -0.002
H25 -1.887 -5.519 -2.185 -0.001 -0.021 0.007 -0.136 0.174 0.052 0.002
H26 -2.866 -4.252 -1.357 -0.007 0.011 0.008 -0.277 -0.093 0.180 -0.001
H27 -2.231 -3.965 -2.978 0.030 0.003 0.038 -0.591 0.173 -0.999 0.028
H28 1.276 -2.849 -0.619 0.013 -0.011 -0.004 -0.366 0.189 -0.155 0.003
H29 1.582 -0.418 -0.101 0.010 0.022 0.002 0.341 0.012 -0.050 -0.002
H30 2.084 2.496 3.270 0.010 0.033 -0.023 -0.449 0.007 1.450 0.019
H31 4.662 2.859 2.397 0.017 -0.017 -0.004 -0.295 0.005 0.043 0.003
H32 4.464 2.537 -0.295 -0.012 0.010 0.008 0.850 0.067 -0.624 0.007

Sum of the work: 0.483 eV. Energy above the relaxed shape: 0.485 eV

# c1ccc(COCc2cccs2)cc1

atom x y z dx dy dz Fx Fy Fz work
C1 -1.414 2.403 -2.343 0.000 0.009 -0.041 0.609 -1.872 5.305 0.117
C2 -0.044 2.143 -2.039 0.032 0.012 -0.005 -0.750 0.088 -0.848 0.009
C3 0.383 1.603 -0.850 0.087 -0.001 -0.050 -4.965 -0.363 3.267 0.297
C4 -0.632 1.325 0.253 0.028 -0.022 0.076 -1.159 2.456 -5.184 0.240
C5 -0.288 0.812 1.546 -0.028 0.027 0.028 1.509 -0.211 0.176 0.022
O6 -0.998 -0.319 1.894 0.029 0.030 -0.002 -0.435 -1.578 0.158 0.030
C7 -0.800 -1.427 0.982 0.083 0.020 -0.026 -2.152 -1.726 2.352 0.137
C8 0.589 -1.979 0.915 0.065 -0.036 0.017 -4.012 1.240 3.480 0.123
C9 1.301 -1.921 -0.143 -0.027 0.008 0.064 3.875 -0.478 -5.337 0.225
C10 2.597 -2.482 -0.009 -0.028 -0.027 -0.050 1.661 -1.025 3.476 0.096
C11 2.832 -2.884 1.348 0.052 -0.031 0.010 -3.603 1.835 -2.877 0.137
S12 1.357 -2.588 2.303 -0.001 0.006 0.048 1.667 -0.496 -0.556 0.016
C13 -2.001 1.631 -0.024 0.001 0.015 0.074 4.031 0.819 -4.175 0.146
C14 -2.375 2.138 -1.303 0.002 0.005 0.027 1.377 0.069 -1.034 0.012
H15 -1.792 2.794 -3.199 -0.087 -0.004 0.062 -0.466 1.010 -2.603 0.062
H16 0.688 2.313 -2.798 0.013 -0.017 -0.013 0.368 0.215 -0.404 -0.003
H17 1.332 1.394 -0.510 -0.005 0.009 0.086 2.263 -0.283 -0.177 0.015
H18 0.761 0.592 1.446 -0.045 0.050 -0.065 0.896 -0.179 0.741 0.049
H19 -0.449 1.566 2.291 -0.010 0.052 -0.016 -0.045 0.157 0.632 0.001
H20 -1.515 -2.259 1.441 0.029 -0.044 0.037 1.367 1.710 -0.991 0.036
H21 -1.198 -1.171 0.012 0.027 0.009 0.008 0.189 0.047 -0.446 -0.001
H22 1.054 -1.575 -1.144 0.060 -0.028 0.018 -0.672 0.209 0.454 0.019
H23 3.428 -2.574 -0.712 0.025 -0.041 -0.008 -0.660 0.205 -0.078 0.012
H24 3.701 -3.222 1.763 0.048 0.058 -0.039 1.910 -0.932 1.051 0.002
H25 -2.706 1.433 0.641 0.042 0.028 -0.016 -2.906 -0.787 2.958 0.096
H26 -3.402 2.334 -1.616 0.018 -0.002 -0.081 0.099 -0.130 0.661 0.026

Sum of the work: 1.921 eV. Energy above the relaxed shape: 1.947 eV

# N#CC/C=N\OC(=O)Cc1ccncc1

atom x y z dx dy dz Fx Fy Fz work
N1 2.806 -1.830 -0.391 0.012 0.000 -0.021 1.624 -0.133 1.000 0.001
C2 1.878 -1.813 -1.053 0.026 0.033 -0.013 -2.180 0.647 -0.405 0.015
C3 0.664 -1.748 -1.852 0.010 0.123 0.028 -1.973 -4.264 -1.071 0.287
C4 0.675 -0.739 -2.941 -0.003 0.065 0.005 0.934 -8.645 -3.154 0.290
N5 0.604 0.393 -2.653 0.033 -0.056 0.089 -0.787 10.416 -0.490 0.326
O6 0.500 0.702 -1.340 0.015 0.030 0.015 0.592 -1.362 2.413 -0.002
C7 0.187 2.056 -0.934 -0.012 0.081 0.096 -0.983 -2.053 -10.957 0.603
O8 -0.092 2.744 -1.914 -0.046 -0.093 -0.101 0.492 0.512 3.621 0.218
C9 0.147 2.077 0.413 -0.125 -0.044 -0.062 4.521 3.043 6.908 0.564
C10 -0.276 0.898 1.241 0.083 -0.076 0.025 -9.064 8.423 -4.417 0.751
C11 -1.828 0.970 1.359 -0.099 0.027 -0.092 5.333 -7.085 2.914 0.494
C12 -2.280 -0.227 2.053 0.000 -0.070 -0.045 0.315 3.602 -0.874 0.106
N13 -1.520 -1.195 2.582 0.047 0.010 0.066 1.145 0.053 -1.324 0.017
C14 -0.207 -1.142 2.259 0.044 0.020 -0.037 -5.893 6.015 -2.200 0.029
C15 0.424 -0.075 1.566 0.029 0.033 -0.094 0.601 -7.102 3.779 0.286
H16 -0.389 -1.722 -1.349 -0.180 -0.005 -0.118 2.319 0.194 -0.064 0.205
H17 0.640 -2.804 -2.367 0.069 0.049 -0.028 -0.013 1.753 0.852 -0.031
H18 0.753 -1.116 -4.081 -0.024 -0.036 -0.095 -0.155 1.283 2.757 0.152
H19 1.363 2.251 0.737 0.034 0.054 0.003 -2.816 -0.269 -0.990 0.057
H20 -0.283 3.057 0.707 -0.077 -0.009 -0.013 -0.062 -0.784 0.127 -0.005
H21 -2.489 1.723 1.217 -0.123 -0.036 0.084 -1.353 2.403 -0.932 -0.001
H22 -3.312 -0.177 2.302 0.033 0.022 0.013 -0.812 -0.683 0.276 0.019
H23 0.247 -1.863 2.632 -0.072 0.152 -0.009 4.698 -6.280 3.062 0.660
H24 1.420 -0.191 1.632 -0.043 -0.045 0.131 3.516 0.316 -0.829 0.137

Sum of the work: 5.179 eV. Energy above the relaxed shape: 5.141 eV